Distorted molecules, computed positions (Å) and forces (eV/Å, ±0.009). Atoms in the order of the SMILES, hydrogens last

**N[C@H](O)[C@H](O)C=O**

Energy above the relaxed shape: 1.798 eV

atom x y z Fx Fy Fz
N1 -0.092 -1.211 -0.532 -5.176 -7.908 -1.862
C2 -0.936 -0.234 -0.093 0.366 3.409 1.173
O3 -1.787 0.475 -0.973 0.112 -0.548 -0.204
C4 0.148 0.703 0.433 -0.362 1.522 0.919
O5 0.858 1.236 -0.657 -0.063 0.012 -0.003
C6 1.088 -0.030 1.354 -0.003 0.039 -0.020
O7 2.282 -0.010 1.174 0.045 0.048 0.036
H8 0.336 -1.120 -1.390 1.506 1.430 -2.052
H9 -0.992 -2.012 -1.056 3.351 2.080 2.028
H10 -1.575 -0.552 0.730 0.108 -0.273 -0.139
H11 -1.219 0.935 -1.600 -0.006 0.015 0.026
H12 -0.336 1.506 0.999 0.148 0.189 0.081
H13 1.793 1.070 -0.470 -0.007 -0.018 0.012
H14 0.641 -0.569 2.202 -0.019 0.003 0.004

**C[Si](C)(C)C1=C[C@H]1c1ccc(C(F)(F)F)cc1**

Energy above the relaxed shape: 0.784 eV

atom x y z Fx Fy Fz
C1 -0.591 3.417 -1.444 -0.044 -1.339 -2.101
Si2 -1.600 2.013 -0.670 0.224 0.896 -1.514
C3 -1.563 0.527 -1.769 -1.734 -0.475 -1.792
C4 -3.313 2.609 -0.364 -0.682 0.138 0.878
C5 -0.730 1.564 0.821 0.215 -1.004 4.286
C6 -0.674 1.274 2.151 0.517 0.675 -3.095
C7 0.585 1.034 1.382 0.802 0.430 0.027
C8 1.052 -0.350 1.055 -1.740 0.199 0.553
C9 0.150 -1.423 0.993 -1.439 -0.759 -0.039
C10 0.559 -2.730 0.677 -0.247 2.437 0.346
C11 1.898 -2.927 0.429 1.288 0.336 -0.631
C12 2.327 -4.268 0.056 1.398 -2.713 -0.165
F13 2.288 -5.117 1.104 -0.585 0.068 0.341
F14 1.572 -4.852 -0.901 0.203 0.573 0.210
F15 3.627 -4.387 -0.341 -0.778 0.808 -0.324
C16 2.850 -1.917 0.474 -3.220 2.335 1.309
C17 2.360 -0.591 0.846 3.252 -2.107 -1.227
H18 -0.556 4.266 -0.811 -0.072 0.975 0.454
H19 0.448 3.105 -1.666 -0.427 0.036 0.346
H20 -1.003 3.669 -2.478 0.261 -0.028 1.406
H21 -0.569 0.149 -1.923 0.555 -0.115 -0.047
H22 -1.995 0.770 -2.818 0.741 -0.194 1.581
H23 -2.186 -0.334 -1.431 0.418 0.655 0.052
H24 -3.837 2.860 -1.284 0.084 0.111 -0.089
H25 -3.348 3.476 0.319 0.149 -0.208 -0.442
H26 -3.916 1.847 0.139 0.073 -0.085 -0.106
H27 -1.112 1.201 3.124 -0.200 0.033 0.065
H28 1.450 1.746 1.450 -0.835 -0.531 0.076
H29 -0.944 -1.242 1.170 1.262 -0.104 -0.183
H30 -0.149 -3.504 0.558 -0.525 -0.704 0.051
H31 3.858 -2.078 0.288 1.484 -0.323 -0.328
H32 3.118 0.193 0.877 -0.398 -0.014 0.103

**C=C/C=C(/CF)C(=O)F**

Energy above the relaxed shape: 3.391 eV

atom x y z Fx Fy Fz
C1 1.310 0.486 2.333 2.382 -1.827 9.916
C2 0.764 0.774 1.252 -2.319 -0.398 -6.046
C3 0.163 -0.399 0.469 0.548 4.741 0.898
C4 -0.384 -0.218 -0.720 1.909 2.087 -2.426
C5 -0.824 -1.232 -1.584 -9.663 -1.781 6.270
F6 -1.245 -2.312 -0.497 1.551 0.565 -3.040
C7 -0.352 1.038 -1.516 0.132 5.326 2.853
O8 -0.048 2.182 -1.100 -0.669 -4.062 -1.914
F9 -1.000 0.965 -2.702 0.658 -0.366 0.252
H10 1.127 -0.478 2.958 0.441 1.133 -1.850
H11 1.745 1.203 3.121 -0.372 -0.580 -1.921
H12 0.874 1.769 0.832 -0.333 -0.446 -0.220
H13 0.027 -1.288 0.961 0.111 -1.972 0.985
H14 -1.992 -1.012 -1.883 2.464 -0.115 0.772
H15 -0.551 -1.402 -2.498 3.159 -2.306 -4.532

**CC(=O)N/C=C\[C@H](C=O)c1ccc(C#N)cc1**

Energy above the relaxed shape: 3.819 eV

atom x y z Fx Fy Fz
C1 -3.575 -0.233 3.683 0.016 -0.001 -0.047
C2 -2.195 -0.822 3.568 -0.038 -0.011 0.120
O3 -1.671 -1.483 4.438 -0.002 0.009 -0.026
N4 -1.566 -0.559 2.366 0.121 -0.006 -0.133
C5 -0.352 -1.139 2.043 -0.038 -0.088 0.182
C6 0.340 -0.886 0.923 -0.748 -0.458 1.109
C7 -0.105 0.119 -0.117 -3.672 -2.785 3.589
C8 -1.361 -0.446 -0.757 -1.022 -0.209 0.529
O9 -2.476 -0.156 -0.388 0.088 0.052 -0.098
C10 0.844 0.005 -1.062 2.878 13.968 -2.791
C11 1.253 1.715 -1.506 0.172 -2.604 -0.261
C12 2.185 1.989 -2.495 -1.621 0.307 1.740
C13 2.811 0.937 -3.164 0.327 -1.901 -0.355
C14 3.776 1.213 -4.189 -0.032 -0.079 0.019
N15 4.552 1.437 -5.018 0.009 0.018 -0.004
C16 2.501 -0.384 -2.838 1.009 1.800 -1.057
C17 1.571 -0.644 -1.842 1.442 -6.976 -1.560
H18 -4.274 -0.846 3.114 -0.002 0.000 0.006
H19 -3.610 0.779 3.282 -0.003 0.002 -0.001
H20 -3.871 -0.230 4.725 -0.008 -0.006 0.029
H21 -2.087 -0.075 1.649 -0.015 -0.017 -0.001
H22 0.016 -1.819 2.796 -0.002 0.016 0.033
H23 1.271 -1.409 0.768 -0.037 0.042 -0.004
H24 -0.396 1.052 0.372 0.599 0.244 -0.506
H25 -1.203 -1.186 -1.559 0.037 0.014 0.005
H26 0.766 2.531 -0.989 -0.125 -0.112 0.172
H27 2.431 3.009 -2.752 -0.011 0.060 0.016
H28 2.988 -1.193 -3.361 -0.090 -0.006 0.102
H29 1.342 -1.671 -1.589 0.766 -1.275 -0.806

**C=CO[C@H](/C=C\C(C)(C)C)C(F)(F)F**

Energy above the relaxed shape: 0.605 eV

atom x y z Fx Fy Fz
C1 0.830 -0.545 -2.935 0.600 -0.472 -0.913
C2 1.624 -1.546 -2.512 -0.531 0.639 -1.673
O3 1.714 -2.023 -1.286 0.124 -0.794 1.519
C4 0.835 -1.513 -0.303 1.832 0.525 0.817
C5 1.334 -0.178 0.196 2.594 -2.752 -1.130
C6 0.693 0.867 0.551 -2.838 3.718 2.055
C7 -0.837 1.173 0.752 2.392 2.191 -1.464
C8 -1.038 2.556 -0.004 1.088 -0.705 1.360
C9 -1.772 0.179 0.180 -1.492 -0.726 0.507
C10 -1.065 1.424 2.211 -1.274 -0.298 1.054
C11 0.934 -2.522 0.824 -3.325 -0.938 0.475
F12 2.088 -2.722 1.326 2.107 0.373 0.678
F13 0.476 -3.729 0.450 -0.023 -0.055 -0.616
F14 0.069 -2.176 1.846 0.796 0.379 -0.676
H15 0.853 -0.307 -4.013 -0.090 -0.085 0.884
H16 0.195 0.017 -2.273 -0.026 0.107 -0.040
H17 2.258 -2.142 -3.171 -0.196 0.459 0.069
H18 -0.159 -1.472 -0.650 -1.110 -0.173 -0.396
H19 2.436 -0.116 0.256 -0.629 -0.268 -0.216
H20 1.303 1.730 0.907 -0.476 -0.670 -0.338
H21 -0.778 2.447 -1.039 -0.109 0.063 -0.572
H22 -0.394 3.339 0.443 -0.190 -0.487 -0.245
H23 -2.043 2.874 0.148 -0.896 0.231 -0.213
H24 -1.653 0.015 -0.882 0.167 -0.068 -0.231
H25 -2.814 0.512 0.327 0.349 0.123 -0.122
H26 -1.738 -0.763 0.730 0.214 -0.125 -0.217
H27 -2.129 1.727 2.383 0.779 -0.048 -0.192
H28 -0.422 2.181 2.669 -0.001 -0.122 -0.322
H29 -0.950 0.491 2.762 0.162 -0.019 0.156

**CC[C@H](C)C(=O)O**

Energy above the relaxed shape: 3.844 eV

atom x y z Fx Fy Fz
C1 -1.187 -1.770 -0.561 2.018 8.758 9.508
C2 -0.373 -0.456 -0.879 -0.238 -2.788 -7.120
C3 -0.100 0.616 0.085 0.098 -2.747 1.149
C4 0.680 1.703 -0.517 -7.624 6.498 5.228
C5 0.839 -0.029 1.102 -4.935 3.372 3.717
O6 1.681 -0.799 1.013 3.402 -2.606 -1.037
O7 0.439 0.432 2.454 -6.409 2.145 -7.370
H8 -1.372 -2.258 -1.305 -1.540 -5.801 -8.040
H9 -0.648 -2.145 0.280 0.288 -1.507 0.146
H10 -2.095 -1.388 -0.102 -0.587 -0.312 -0.116
H11 -0.914 -0.090 -1.983 1.394 -0.195 3.169
H12 0.604 -0.895 -1.322 -1.103 1.042 0.788
H13 -1.076 0.786 0.549 0.574 1.028 0.335
H14 0.729 2.602 0.303 0.969 -2.271 -1.719
H15 1.445 1.466 -1.007 6.539 -1.948 -3.368
H16 -0.006 2.232 -1.167 -0.083 -0.072 -0.774
H17 1.110 0.205 2.912 7.238 -2.597 5.502

**O=C(/C=C\[C@H](O)C(F)F)[C@H]1CO1**

Energy above the relaxed shape: 0.444 eV

atom x y z Fx Fy Fz
O1 -0.558 -0.941 1.342 4.190 -7.955 4.632
C2 -1.013 -0.055 0.820 -3.777 7.053 -4.103
C3 -0.395 0.645 -0.319 0.064 0.413 -0.461
C4 0.681 0.200 -0.983 -0.095 0.066 0.023
C5 1.447 -1.063 -0.672 -0.026 0.003 -0.071
O6 2.097 -1.039 0.576 -0.087 -0.038 0.128
C7 2.534 -1.293 -1.697 0.015 -0.026 -0.011
F8 1.966 -1.457 -2.922 -0.003 -0.005 0.011
F9 3.351 -0.215 -1.781 -0.005 -0.005 0.005
C10 -2.323 0.460 1.321 -0.352 0.429 -0.095
C11 -2.478 1.895 1.599 -0.005 -0.016 0.013
O12 -3.076 1.304 0.454 -0.080 0.040 0.013
H13 -0.890 1.545 -0.654 0.043 0.029 -0.050
H14 1.033 0.784 -1.824 0.007 -0.006 0.011
H15 0.765 -1.917 -0.740 0.023 -0.005 -0.006
H16 1.388 -1.119 1.227 0.110 0.019 -0.032
H17 3.140 -2.167 -1.465 -0.006 0.019 -0.004
H18 -2.892 -0.254 1.901 -0.006 -0.024 0.004
H19 -1.652 2.566 1.393 -0.009 -0.006 0.007
H20 -3.164 2.196 2.379 -0.002 0.014 -0.013

**CS(=O)(=O)[C@H]1C=C1Br**

Energy above the relaxed shape: 2.207 eV

atom x y z Fx Fy Fz
C1 0.339 -0.684 1.667 0.758 -3.751 -3.171
S2 0.656 0.494 0.465 9.515 2.264 -0.628
O3 1.118 1.740 1.175 -2.399 -1.876 -1.336
O4 1.915 -0.076 -0.347 -5.181 1.262 1.838
C5 -0.777 0.706 -0.615 1.839 -0.002 2.570
C6 -0.386 0.664 -2.030 -0.489 -0.331 0.797
C7 -0.844 -0.399 -1.508 -2.474 -2.929 -0.988
Br8 -1.700 -2.071 -1.726 0.726 0.882 0.133
H9 1.191 -0.880 2.295 0.468 0.512 -0.043
H10 0.282 -1.676 0.924 -0.756 2.194 2.443
H11 -0.457 -0.299 2.201 -2.104 -0.188 1.200
H12 -1.463 1.282 -0.025 -0.960 0.294 -0.546
H13 -0.048 1.254 -2.770 1.056 1.668 -2.270